Acidities, calculated (gas phase, 298.15 K, ±1.8 kJ/mol)

Cc1ccc(CN)[nH]1

{"ion_formed": "Cc1ccc(CN)[n-]1", "atom": "N", "deprotonation_enthalpy_kj_per_mol": 1488.8}
{"ion_formed": "Cc1ccc(C[NH-])[nH]1", "atom": "N", "deprotonation_enthalpy_kj_per_mol": 1615.2}

C=NOC(=O)CCl

{"ion_formed": "C=NOC(=O)[CH-]Cl", "atom": "C", "deprotonation_enthalpy_kj_per_mol": 1489.8}

C=COCC(=C)N

{"ion_formed": "C=COCC(=C)[NH-]", "atom": "N", "deprotonation_enthalpy_kj_per_mol": 1545.0}